Tautomeric equilibria, computed (gas phase, 298.15 K, ±1.9 kJ/mol)

tautomer A                tautomer B                ΔH (A to B) (kJ/mol)  ΔG (A to B) (kJ/mol)
CC(C)(C)c1cc(Br)n[nH]1    CC(C)(C)c1cc(Br)[nH]n1    3                     3
CC(CC(=N)O)N[N+](=O)[O-]  CC(CC(N)=O)N[N+](=O)[O-]  -59                   -60
CC(C=C(N)O)N[N+](=O)[O-]  CC(CC(N)=O)N[N+](=O)[O-]  -88                   -90
CS(=O)(=O)CN=C(O)NCC1CC1  CS(=O)(=O)CNC(=O)NCC1CC1  -50                   -54
CS(=O)(=O)CNC(O)=NCC1CC1  CS(=O)(=O)CNC(=O)NCC1CC1  -77                   -79
CC1=C(O)CCC(C2CC2)C1      CC1CC(C2CC2)CCC1=O        -39                   -38
CC1CC(C2CC2)CC=C1O        CC1CC(C2CC2)CCC1=O        -44                   -44
CSCN=C(O)CCF              CSCNC(=O)CCF              -56                   -57
CSCNC(O)=CCF              CSCNC(=O)CCF              -98                   -98